Bond dissociation enthalpies, computed (gas phase, 298.15 K, from a machine-learned potential, ±3 kJ/mol)

**O=C(O)CC(=O)N=CF**

bond: radicals formed | bond dissociation enthalpy (kJ/mol)
- C-F: [CH]=NC(=O)CC(=O)O + fluorine atom, [F] | 508.6
- O-H: [O]C(=O)CC(=O)N=CF + hydrogen atom, [H] | 468.0
- C-O: O=[C]CC(=O)N=CF + hydroxyl radical, [OH] | 460.1
- C-H: O=C(O)CC(=O)N=[C]F + hydrogen atom, [H] | 448.0
- C-H: O=C(O)[CH]C(=O)N=CF + hydrogen atom, [H] | 393.9
- C-N: O=[C]CC(=O)O + [N]=CF | 362.2
- C-C: O=[C]O + [CH2]C(=O)N=CF | 361.2
- C-C: [CH2]C(=O)O + O=[C]N=CF | 339.5

**O=C(O)CC(=O)N=COc1ccccc1**

- C-H: O=C(O)CC(=O)N=COc1[c]cccc1 + hydrogen atom, [H] | 475.7
- C-H: O=C(O)CC(=O)N=COc1cc[c]cc1 + hydrogen atom, [H] | 474.6
- C-H: O=C(O)CC(=O)N=COc1c[c]ccc1 + hydrogen atom, [H] | 472.9
- O-H: [O]C(=O)CC(=O)N=COc1ccccc1 + hydrogen atom, [H] | 461.4
- C-O: O=[C]CC(=O)N=COc1ccccc1 + hydroxyl radical, [OH] | 457.4
- C-H: O=C(O)CC(=O)N=[C]Oc1ccccc1 + hydrogen atom, [H] | 444.6
- C-H: O=C(O)[CH]C(=O)N=COc1ccccc1 + hydrogen atom, [H] | 390.9
- C-O: [O]C=NC(=O)CC(=O)O + phenyl radical, [c]1ccccc1 | 388.6
- C-N: O=[C]CC(=O)O + [N]=COc1ccccc1 | 362.1
- C-C: O=[C]O + [CH2]C(=O)N=COc1ccccc1 | 360.5
- C-C: [CH2]C(=O)O + O=[C]N=COc1ccccc1 | 340.7
- C-O: [CH]=NC(=O)CC(=O)O + phenoxy radical, [O]c1ccccc1 | 332.0

**O=C(O)CC(=O)N=Cc1ccc(F)cc1**

- C-F: O=C(O)CC(=O)N=Cc1cc[c]cc1 + fluorine atom, [F] | 530.4
- C-H: O=C(O)CC(=O)N=Cc1c[c]c(F)cc1 + hydrogen atom, [H] | 484.2
- C-H: O=C(O)CC(=O)N=Cc1[c]cc(F)cc1 + hydrogen atom, [H] | 476.4
- C-C: [CH]=NC(=O)CC(=O)O + Fc1cc[c]cc1 | 464.4
- O-H: [O]C(=O)CC(=O)N=Cc1ccc(F)cc1 + hydrogen atom, [H] | 462.9
- C-O: O=[C]CC(=O)N=Cc1ccc(F)cc1 + hydroxyl radical, [OH] | 457.7
- C-H: O=C(O)CC(=O)N=[C]c1ccc(F)cc1 + hydrogen atom, [H] | 420.7
- C-H: O=C(O)[CH]C(=O)N=Cc1ccc(F)cc1 + hydrogen atom, [H] | 384.1
- C-C: O=[C]O + [CH2]C(=O)N=Cc1ccc(F)cc1 | 359.0
- C-N: O=[C]CC(=O)O + [N]=Cc1ccc(F)cc1 | 336.7
- C-C: [CH2]C(=O)O + O=[C]N=Cc1ccc(F)cc1 | 257.3